Dissociation curves of C=C[C@@H](O)C=O and c1ccoc1 (furan), C···C (computed, isolated molecules, molecules kept rigid in the shapes that they have in contact, zero with the same shapes far apart, ±0.1 kcal/mol)

distance (Å): energy (kcal/mol)
- 2.83: -1.7
- 3.03: -3.5
- 3.23: -3.9
- 3.43: -3.7
- 3.63: -3.2
- 3.93: -2.5
- 4.23: -1.9
- 4.73: -1.2
- 5.23: -0.7
- 6.23: -0.3
- 7.23: -0.2
- 9.23: -0.1